Proton affinity by substituent, computed (gas phase, 298.15 K, machine-learned potential, ±2 kJ/mol)

| substituent | molecule | product | proton affinity (kJ/mol) |
| --- | --- | --- | --- |
| acetyl | CC(=O)c1cnc(C=O)cn1 | CC(=O)c1c[nH+]c(C=O)cn1 | 859.8 |
| ethynyl | C#Cc1cnc(C=O)cn1 | C#Cc1c[nH+]c(C=O)cn1 | 863.0 |
| cyclopropyl | O=Cc1cnc(C2CC2)cn1 | O=Cc1cnc(C2CC2)c[nH+]1 | 882.4 |
| trifluoromethyl | O=Cc1cnc(C(F)(F)F)cn1 | O=Cc1cnc(C(F)(F)F)c[nH+]1 | 829.2 |
| benzyl | O=Cc1cnc(Cc2ccccc2)cn1 | O=Cc1cnc(Cc2ccccc2)c[nH+]1 | 894.8 |
| hydroxy | O=Cc1cnc(O)cn1 | O=Cc1cnc(O)c[nH+]1 | 868.5 |
| amino | Nc1cnc(C=O)cn1 | Nc1c[nH+]c(C=O)cn1 | 897.5 |
| phenyl | O=Cc1cnc(-c2ccccc2)cn1 | O=Cc1cnc(-c2ccccc2)c[nH+]1 | 892.5 |
| methoxy | COc1cnc(C=O)cn1 | COc1c[nH+]c(C=O)cn1 | 885.7 |
| isopropyl | CC(C)c1cnc(C=O)cn1 | CC(C)c1c[nH+]c(C=O)cn1 | 886.0 |
| H | O=Cc1cnccn1 | O=Cc1cncc[nH+]1 | 861.4 |
| vinyl | C=Cc1cnc(C=O)cn1 | C=Cc1c[nH+]c(C=O)cn1 | 881.1 |